Enthalpies of isomers (computed, gas phase, 298.15 K, from a machine-learned potential, ±1.3 kJ/mol)

C18H29N3O2

isomer: enthalpy above the lowest of these (kJ/mol)
COc1ccc(N(C)[C@H]2CN[C@@H]3CCOC[C@H]3C[C@H](C)C2)cn1: 0.4
COc1ccc(N(C)[C@H]2CN[C@H]3CCOC[C@@H]3C[C@H](C)C2)cn1: 11.8
COc1ccc(N(C)[C@H]2CN[C@H]3CCOC[C@@H]3C[C@@H](C)C2)cn1: 16.6
COc1ccc(N(C)[C@H]2CN[C@H]3CCOC[C@H]3C[C@@H](C)C2)cn1: 0.0

C12H21ClN2O2S

CS[C@H]1C[C@H](NC(=O)[C@H]2CCCCO2)[C@@H](Cl)CN1: 6.6
CS[C@H]1C[C@H](NC(=O)[C@H]2CCCCO2)[C@H](Cl)CN1: 0.0
CS[C@H]1C[C@H](NC(=O)[C@@H]2CCCCO2)[C@@H](Cl)CN1: 25.3
CS[C@H]1C[C@H](NC(=O)[C@@H]2CCCCO2)[C@H](Cl)CN1: 31.1

C16H29N5

CN(C)[C@](CN)(CCc1cccc(NN)c1)[C@@H]1CCCN1: 8.5
CN(C)[C@](CN)(CCc1cccc(NN)c1)[C@H]1CCCN1: 0.0